Computed positions (nm) and forces (kJ/mol/nm, ±9), distorted molecules. Atoms in the order of the SMILES, hydrogens last

NC(=O)/C=C\c1cccc(N)c1

Energy above the relaxed shape: 142.4 kJ/mol

22
positions, forces
N -0.2061 -0.1735 0.0245 226 -777 -863
C -0.1338 -0.2338 -0.0785 -668 -565 3021
O -0.0992 -0.3508 -0.0644 -81 669 -881
C -0.1108 -0.1502 -0.1946 1912 2609 2197
C -0.0488 -0.0278 -0.1937 -1296 -1562 -3149
C 0.0047 0.0499 -0.0882 1539 -1795 2512
C -0.0112 0.1885 -0.0877 2538 -1089 3728
C 0.0446 0.2573 0.0225 -828 736 -119
C 0.1064 0.1918 0.1351 -1856 4291 -2848
C 0.1195 0.0618 0.1290 1097 -6196 -1366
N 0.1830 -0.0097 0.2291 562 4836 3006
C 0.0781 -0.0211 0.0157 -1671 6096 54
H -0.2055 -0.0760 0.0373 10 1097 -281
H -0.2133 -0.2236 0.1100 102 -564 341
H -0.1347 -0.1985 -0.2794 -659 -1144 -3050
H -0.0362 0.0173 -0.2955 -238 -372 865
H -0.0609 0.2338 -0.1631 -1324 1463 -2066
H 0.0293 0.3687 0.0230 373 -1207 218
H 0.1373 0.2567 0.2123 476 139 933
H 0.2186 -0.0962 0.2180 989 -3097 -983
H 0.2504 0.0499 0.2870 -1486 -1286 -1091
H 0.0882 -0.1226 0.0211 286 -2284 -178

Bond to hydrogen, length, relaxed length, force on H away from its neighbour:
N1–H13 0.0983 0.1003 1051
N1–H14 0.0994 0.1005 570
C4–H15 0.1005 0.1082 3281
C5–H16 0.1121 0.1085 -962
C7–H17 0.1010 0.1082 2849
C8–H18 0.1124 0.1081 -1246
C9–H19 0.1055 0.1082 908
N11–H20 0.0942 0.1006 3334
N11–H21 0.1070 0.1005 -2243
C12–H22 0.1021 0.1083 2288

N#Cc1ccc(/C=C\OC[C@H]2CO2)cc1

Energy above the relaxed shape: 65.2 kJ/mol

26
positions, forces
N -0.3150 -0.2442 0.4610 -3 -4 37
C -0.2775 -0.1993 0.3611 -22 -15 -112
C -0.2310 -0.1438 0.2373 102 132 -404
C -0.1309 -0.0464 0.2376 18 21 -6
C -0.0854 0.0074 0.1182 -329 -322 -28
C -0.1387 -0.0351 -0.0045 -1405 -1258 -1247
C -0.0955 0.0159 -0.1342 138 139 26
C 0.0063 0.0981 -0.1631 53 51 -64
O 0.0869 0.1535 -0.0690 -21 -3 9
C 0.2024 0.2188 -0.1183 -6 -6 -12
C 0.3140 0.1229 -0.1494 0 12 4
C 0.3143 -0.0138 -0.0984 -1 -9 -13
O 0.2807 0.0143 -0.2352 -3 1 7
C -0.2446 -0.1366 -0.0137 4090 3220 9460
C -0.2855 -0.1866 0.1162 -152 38 -2416
H -0.0894 -0.0131 0.3316 -1 1 -5
H -0.0087 0.0831 0.1199 -12 -9 -73
H -0.1514 -0.0187 -0.2201 32 22 17
H 0.0289 0.1247 -0.2655 10 3 -5
H 0.2342 0.2876 -0.0403 10 12 14
H 0.1774 0.2769 -0.2075 3 -6 -7
H 0.4090 0.1706 -0.1719 -1 -1 4
H 0.4085 -0.0650 -0.0848 7 -4 2
H 0.2312 -0.0472 -0.0377 -2 1 -3
H -0.2819 -0.1662 -0.0962 -2454 -1945 -5406
H -0.3632 -0.2618 0.1160 -52 -70 223

Bond to hydrogen, length, relaxed length, force on H away from its neighbour:
C4–H16 0.1080 0.1080 -4
C5–H17 0.1078 0.1078 -16
C7–H18 0.1082 0.1082 -37
C8–H19 0.1082 0.1082 8
C10–H20 0.1088 0.1088 21
C10–H21 0.1093 0.1093 2
C11–H22 0.1087 0.1087 -2
C12–H23 0.1081 0.1081 8
C12–H24 0.1082 0.1082 0
C14–H25 0.0953 0.1082 6247
C15–H26 0.1081 0.1081 86

C/C(=C/S)N(C)C

Energy above the relaxed shape: 502.2 kJ/mol

18
positions, forces
C -0.0785 0.0927 -0.1343 6735 5886 12564
C -0.0196 -0.0325 -0.0799 1082 1022 -657
C 0.0001 -0.1402 -0.1688 -1932 5649 3050
S 0.0473 -0.2825 -0.1097 1804 -4365 884
N 0.0376 -0.0239 0.0521 659 -739 1537
C -0.0592 -0.0522 0.1614 1100 -5635 -6662
C 0.1166 0.0922 0.0951 -5273 1683 -1511
H 0.0154 0.1979 -0.1420 -2093 -3088 -233
H -0.1209 0.0924 -0.2120 -5678 -307 -10628
H -0.1426 0.1718 -0.0549 1248 -2875 -1785
H -0.0616 -0.1158 -0.2509 -77 -1017 -1434
H 0.1176 -0.2445 0.0028 -634 339 -787
H -0.1353 0.0088 0.1767 -3121 3048 538
H -0.0955 -0.1549 0.1106 -591 1909 1170
H -0.0227 -0.0990 0.2412 2191 -724 3495
H 0.1793 0.1252 0.0197 1702 354 -1102
H 0.0271 0.1767 0.0937 2413 -1003 794
H 0.1571 0.0777 0.1915 464 -140 768

Bond to hydrogen, length, relaxed length, force on H away from its neighbour:
C1–H8 0.1412 0.1091 -3679
C1–H9 0.0885 0.1087 12050
C1–H10 0.1291 0.1091 -3479
C3–H11 0.1056 0.1080 925
S4–H12 0.1380 0.1342 -871
C6–H13 0.0987 0.1098 4372
C6–H14 0.1202 0.1088 -1947
C6–H15 0.0995 0.1090 3949
C7–H16 0.1035 0.1088 1947
C7–H17 0.1231 0.1098 -2452
C7–H18 0.1056 0.1089 899

CC/C=C\C(=O)CCc1ccccc1

Energy above the relaxed shape: 228.4 kJ/mol

30
positions, forces
C 0.1337 0.3567 -0.2021 -17 6 -47
C 0.0763 0.3134 -0.0670 -53 18 65
C -0.0704 0.2865 -0.0776 278 339 27
C -0.1303 0.1688 -0.1009 1040 -1000 -287
C -0.0606 0.0393 -0.1182 5939 86 -1225
O 0.0938 0.0281 -0.1507 -8114 553 1688
C -0.1483 -0.0840 -0.1073 920 186 -256
C -0.0694 -0.2124 -0.0842 52 -113 2
C -0.0141 -0.2202 0.0558 -11 -2 28
C 0.1185 -0.1868 0.0834 33 -13 -27
C 0.1670 -0.1918 0.2137 20 6 -22
C 0.0837 -0.2295 0.3182 -32 -13 41
C -0.0488 -0.2629 0.2919 3 5 -19
C -0.0968 -0.2583 0.1615 -15 6 4
H 0.0814 0.4441 -0.2408 -2 30 -3
H 0.1239 0.2759 -0.2742 11 -31 13
H 0.2392 0.3819 -0.1925 -17 -18 19
H 0.0918 0.3928 0.0061 -35 32 -14
H 0.1286 0.2245 -0.0329 -31 -74 -53
H -0.1354 0.3728 -0.0667 -26 -8 30
H -0.2386 0.1650 -0.1040 38 -139 -4
H -0.2048 -0.0897 -0.2010 40 14 -34
H -0.2219 -0.0685 -0.0282 65 103 46
H -0.1351 -0.2976 -0.1017 -31 -8 10
H 0.0119 -0.2175 -0.1565 -29 36 12
H 0.1828 -0.1559 0.0023 -18 17 -7
H 0.2701 -0.1659 0.2333 -6 0 -1
H 0.1214 -0.2333 0.4195 3 2 -5
H -0.1143 -0.2928 0.3724 -9 -9 11
H -0.1998 -0.2853 0.1413 3 -6 7

Bond to hydrogen, length, relaxed length, force on H away from its neighbour:
C1–H15 0.1090 0.1090 26
C1–H16 0.1087 0.1087 13
C1–H17 0.1089 0.1089 -19
C2–H18 0.1090 0.1090 9
C2–H19 0.1086 0.1086 29
C3–H20 0.1086 0.1086 12
C4–H21 0.1084 0.1084 -33
C7–H22 0.1096 0.1096 8
C7–H23 0.1092 0.1092 4
C8–H24 0.1090 0.1090 23
C8–H25 0.1089 0.1089 -31
C10–H26 0.1080 0.1080 -1
C11–H27 0.1081 0.1081 -6
C12–H28 0.1082 0.1082 -4
C13–H29 0.1080 0.1080 16
C14–H30 0.1084 0.1084 -3

COC(=O)CN(C)/C=C\CC#N

Energy above the relaxed shape: 57.7 kJ/mol

24
positions, forces
C -0.3413 -0.0168 -0.0974 5336 7072 4202
O -0.1995 -0.0491 -0.1208 -581 -751 -428
C -0.1048 0.0325 -0.0737 -654 5 27
O -0.1259 0.1372 -0.0183 -5 111 50
C 0.0329 -0.0269 -0.0994 -11 -42 -39
N 0.1414 0.0523 -0.0465 -4 33 6
C 0.1699 0.1702 -0.1275 -7 -17 9
C 0.1428 0.0772 0.0911 -5 -28 -1
C 0.1336 -0.0118 0.1908 5 -9 -30
C 0.1255 -0.1612 0.1752 -9 20 11
C -0.0130 -0.2100 0.1718 -35 -13 -7
N -0.1233 -0.2448 0.1675 38 12 5
H -0.3487 -0.0039 0.0153 -365 -555 -1349
H -0.3531 0.0899 -0.1353 -317 -1472 125
H -0.3974 -0.0832 -0.1369 -3389 -4373 -2600
H 0.0321 -0.1279 -0.0594 -4 -5 2
H 0.0457 -0.0372 -0.2071 3 -2 -1
H 0.1898 0.1389 -0.2298 -1 4 6
H 0.0870 0.2416 -0.1272 4 1 -1
H 0.2592 0.2191 -0.0894 -3 -4 -3
H 0.1550 0.1814 0.1179 0 13 4
H 0.1326 0.0269 0.2916 3 5 16
H 0.1759 -0.2102 0.2583 2 -3 8
H 0.1758 -0.1932 0.0839 -1 -2 -10

Bond to hydrogen, length, relaxed length, force on H away from its neighbour:
C1–H13 0.1137 0.1085 -1377
C1–H14 0.1138 0.1086 -1388
C1–H15 0.0955 0.1085 6108
C5–H16 0.1086 0.1086 5
C5–H17 0.1089 0.1089 2
C7–H18 0.1088 0.1088 -7
C7–H19 0.1094 0.1094 -2
C7–H20 0.1087 0.1087 -5
C8–H21 0.1083 0.1083 14
C9–H22 0.1080 0.1080 17
C10–H23 0.1088 0.1088 8
C10–H24 0.1090 0.1090 8

C=CC1=CCC[C@H]1C(N)=O

Energy above the relaxed shape: 20.3 kJ/mol

21
positions, forces
C -0.0117 0.1951 -0.1958 -969 2120 -1677
C 0.0865 0.1245 -0.1463 1574 -1254 771
C 0.0660 0.0056 -0.0639 411 342 529
C 0.1611 -0.0643 0.0027 -676 818 -1083
C 0.1031 -0.1725 0.0847 245 -328 681
C -0.0437 -0.1826 0.0409 366 1587 -29
C -0.0721 -0.0415 -0.0292 381 -956 1503
C -0.1492 0.0470 0.0676 -690 747 291
N -0.0753 0.1066 0.1671 39 -296 -419
O -0.2714 0.0616 0.0620 1017 -310 -68
H -0.1165 0.1743 -0.1791 41 -136 46
H 0.0103 0.2824 -0.2626 -264 -838 800
H 0.1905 0.1530 -0.1646 -316 -83 -40
H 0.2657 -0.0407 -0.0064 239 -96 131
H 0.1585 -0.2648 0.0718 -39 -298 -7
H 0.1143 -0.1460 0.1902 -156 -80 109
H -0.0508 -0.2556 -0.0356 -222 -791 -586
H -0.1124 -0.2052 0.1221 -28 30 -82
H -0.1329 -0.0544 -0.1146 -740 -96 -827
H 0.0255 0.1118 0.1566 -492 92 142
H -0.1249 0.1719 0.2263 276 -173 -184

Bond to hydrogen, length, relaxed length, force on H away from its neighbour:
C1–H11 0.1081 0.1081 -6
C1–H12 0.1121 0.1080 -1181
C2–H13 0.1094 0.1084 -315
C4–H14 0.1076 0.1082 200
C5–H15 0.1084 0.1090 235
C5–H16 0.1094 0.1094 70
C6–H17 0.1060 0.1089 983
C6–H18 0.1087 0.1087 -50
C7–H19 0.1056 0.1088 1106
N9–H20 0.1015 0.1005 -499
N9–H21 0.1011 0.1004 -355

C[S@](=O)[C@H](O)CC(F)F

Energy above the relaxed shape: 48.9 kJ/mol

17
positions, forces
C -0.0631 0.0909 0.1710 -22 -47 -15
S 0.0776 0.1284 0.0662 87 62 -207
O 0.0597 0.2714 0.0258 -6 -42 42
C 0.0186 0.0451 -0.0890 2318 396 -1933
O -0.0873 0.1220 -0.1367 330 -216 43
C -0.0282 -0.0985 -0.0780 127 58 -182
C 0.0765 -0.1956 -0.0313 44 -1 -12
F 0.1130 -0.1680 0.0974 -2 -1 -5
F 0.1887 -0.1853 -0.1070 -10 -49 23
H -0.0578 -0.0125 0.2041 2 19 -2
H -0.0547 0.1579 0.2561 8 12 4
H -0.1545 0.1116 0.1157 -17 3 8
H 0.1240 0.0539 -0.1668 -2881 -255 2173
H -0.0626 0.2142 -0.1165 21 25 20
H -0.1148 -0.1052 -0.0123 1 28 29
H -0.0609 -0.1294 -0.1774 1 -2 14
H 0.0433 -0.2992 -0.0343 -1 6 0

Bond to hydrogen, length, relaxed length, force on H away from its neighbour:
C1–H10 0.1087 0.1087 -19
C1–H11 0.1086 0.1086 11
C1–H12 0.1088 0.1088 11
C4–H13 0.1313 0.1094 -3617
O5–H14 0.0976 0.0976 33
C6–H15 0.1089 0.1089 15
C6–H16 0.1091 0.1091 -12
C7–H17 0.1088 0.1088 -5

C=C[C@H](CC#N)C[C@@H](C=C)C(C)=O

Energy above the relaxed shape: 169.0 kJ/mol

28
positions, forces
C -0.2031 -0.1965 0.0471 2175 -3626 -1933
C -0.1674 -0.0793 0.0882 1148 2633 1366
C -0.0262 -0.0492 0.1402 -2352 2795 1153
C -0.0373 -0.0277 0.2942 2546 3891 -900
C -0.1056 0.0997 0.3280 -144 -2408 -422
N -0.1767 0.1845 0.3564 -743 1598 364
C 0.0450 0.0757 0.0718 -5810 -2059 -1260
C 0.0466 0.0487 -0.0792 100 1851 -384
C 0.1118 0.1756 -0.1459 1445 -3748 3330
C 0.0594 0.2446 -0.2382 -1430 2207 -2480
C 0.1348 -0.0684 -0.1125 684 -1130 345
C 0.1095 -0.1422 -0.2413 -3290 4898 -290
O 0.2229 -0.1046 -0.0358 -299 347 -302
H -0.2955 -0.2116 -0.0006 -1206 -382 -64
H -0.1227 -0.2834 0.0268 -1811 1963 758
H -0.2434 0.0016 0.0987 680 -530 -185
H 0.0324 -0.1314 0.1338 1737 -2532 -714
H 0.0637 0.0006 0.3337 -215 -766 -461
H -0.0686 -0.1054 0.3538 -1143 -1742 903
H -0.0232 0.1605 0.0921 719 -75 -101
H 0.1345 0.0829 0.1137 3773 670 1457
H -0.0581 0.0336 -0.1179 1033 169 251
H 0.2118 0.1937 -0.1064 -200 187 -87
H 0.1064 0.3314 -0.2781 372 444 -240
H -0.0371 0.2235 -0.2768 -734 -236 -272
H 0.0970 -0.0563 -0.3207 329 -1651 1080
H 0.1818 -0.2060 -0.2668 2532 -2414 -813
H 0.0092 -0.1839 -0.2335 104 -356 -99

Bond to hydrogen, length, relaxed length, force on H away from its neighbour:
C1–H14 0.1051 0.1081 1144
C1–H15 0.1201 0.1083 -2760
C2–H16 0.1115 0.1087 -866
C3–H17 0.1012 0.1091 3109
C4–H18 0.1121 0.1091 -550
C4–H19 0.1028 0.1089 2188
C7–H20 0.1107 0.1092 -519
C7–H21 0.0991 0.1092 4073
C8–H22 0.1126 0.1092 -1069
C9–H23 0.1090 0.1085 -184
C10–H24 0.1065 0.1080 616
C10–H25 0.1061 0.1082 814
C12–H26 0.1176 0.1089 -1969
C12–H27 0.0997 0.1085 3587
C12–H28 0.1089 0.1091 33